## Reaction enthalpies from bond strengths, calculated (gas phase, 298.15 K, bond dissociation enthalpies in kJ/mol, ±1.7 kJ/mol)

C=CC(F)Cl + [H][H] -> Cl + C=CCF: ΔH -56.9 kJ/mol
  broken: Cl-C in C=CC(F)Cl 291.5, H-H in [H][H] 435.4
  formed: Cl-H in Cl 431.1, C-H in C=CCF 352.7